## Bonds broken and formed (calculated, isolated molecules, 298.15 K, bond dissociation enthalpies in kcal/mol, from a machine-learned potential, ±0.5 kcal/mol)

C=CC1CCC(N)CC1 + ClCl -> Cl + C=CC1CCC(N)(Cl)CC1: ΔH -36.3 kcal/mol
  broken: H-C in C=CC1CCC(N)CC1 91.2, Cl-Cl in ClCl 57.8
  formed: H-Cl in Cl 103.0, C-Cl in C=CC1CCC(N)(Cl)CC1 82.3